**Isomers, calculated (isolated molecules, 298.15 K)**

**C5H7NO4 (±0.009 eV)**

{"isomer": "CC(=O)O/C=N/C(=O)CO", "delta_h_relative_to_the_lowest_isomer_listed_ev": 0.000}
{"isomer": "CC(=O)O/C=N\\C(=O)CO", "delta_h_relative_to_the_lowest_isomer_listed_ev": 0.017}

**C6H9N4OP (±0.02 eV)**

{"isomer": "CP(C)c1nncnc1/C=N/O", "delta_h_relative_to_the_lowest_isomer_listed_ev": 0.288}
{"isomer": "CP(C)O/N=C/c1nccnn1", "delta_h_relative_to_the_lowest_isomer_listed_ev": 0.000}

**C13H17BrO (±0.03 eV)**

{"isomer": "COc1ccc([C@@H]2CC[C@@H](Br)CC2)cc1", "delta_h_relative_to_the_lowest_isomer_listed_ev": 0.288}
{"isomer": "CC(=O)C[C@H](Br)CCCc1ccccc1", "delta_h_relative_to_the_lowest_isomer_listed_ev": 0.095}
{"isomer": "CO[C@H]1CCCc2c(Br)cccc2CC1", "delta_h_relative_to_the_lowest_isomer_listed_ev": 0.649}
{"isomer": "CC(=O)CCC[C@H](Br)c1ccc(C)cc1", "delta_h_relative_to_the_lowest_isomer_listed_ev": 0.000}

**C9H13NO3 (±0.02 eV)**

{"isomer": "C=C[C@H](C[C@@H](C=C)C(=O)O)C(N)=O", "delta_h_relative_to_the_lowest_isomer_listed_ev": 0.000}
{"isomer": "C=C[C@H](OC(=O)CC(N)=O)C(=C)C", "delta_h_relative_to_the_lowest_isomer_listed_ev": 0.205}

**C14H25Br (±0.011 eV)**

{"isomer": "C[C@H]1C[C@H]2C[C@@H](C(C)(C)C)C[C@H]2C[C@@H]1Br", "delta_h_relative_to_the_lowest_isomer_listed_ev": 0.143}
{"isomer": "C[C@H]1C[C@H]2C[C@H](C(C)(C)C)C[C@@H]2C[C@@H]1Br", "delta_h_relative_to_the_lowest_isomer_listed_ev": 0.000}
{"isomer": "C[C@H]1C[C@H]2C[C@H](C(C)(C)C)C[C@H]2C[C@H]1Br", "delta_h_relative_to_the_lowest_isomer_listed_ev": 0.116}
{"isomer": "C[C@H]1C[C@H]2C[C@H](C(C)(C)C)C[C@H]2C[C@@H]1Br", "delta_h_relative_to_the_lowest_isomer_listed_ev": 0.022}

**C4H4S2 (±0.013 eV)**

{"isomer": "Sc1cccs1", "delta_h_relative_to_the_lowest_isomer_listed_ev": 0.000}
{"isomer": "Sc1ccsc1", "delta_h_relative_to_the_lowest_isomer_listed_ev": 0.008}
{"isomer": "C#CC(=S)CS", "delta_h_relative_to_the_lowest_isomer_listed_ev": 2.126}

**C9H10FN (±0.02 eV)**

{"isomer": "FC[C@H]1C[C@@H]1c1ccncc1", "delta_h_relative_to_the_lowest_isomer_listed_ev": 0.198}
{"isomer": "F[C@H]1CC[C@@H]1c1ccncc1", "delta_h_relative_to_the_lowest_isomer_listed_ev": 0.000}
{"isomer": "F[N@]1C[C@@H]1Cc1ccccc1", "delta_h_relative_to_the_lowest_isomer_listed_ev": 2.037}
{"isomer": "N#CC[C@@H]1C=C[C@H](CF)C=C1", "delta_h_relative_to_the_lowest_isomer_listed_ev": 0.299}
{"isomer": "Cc1ccc([C@H]2C[N@]2F)cc1", "delta_h_relative_to_the_lowest_isomer_listed_ev": 1.985}
{"isomer": "C[N@]1C[C@H]1c1ccc(F)cc1", "delta_h_relative_to_the_lowest_isomer_listed_ev": 0.472}
{"isomer": "N[C@H]1C[C@@H]1c1ccc(F)cc1", "delta_h_relative_to_the_lowest_isomer_listed_ev": 0.114}
{"isomer": "Fc1ccc([C@H]2CCN2)cc1", "delta_h_relative_to_the_lowest_isomer_listed_ev": 0.225}

**C7H10N2 (±0.008 eV)**

{"isomer": "C=CC[C@H]1C[N@]1CC#N", "delta_h_relative_to_the_lowest_isomer_listed_ev": 0.000}
{"isomer": "C=CC[C@H]1C[N@@]1CC#N", "delta_h_relative_to_the_lowest_isomer_listed_ev": 0.168}